Enthalpies of isomers (computed, isolated molecules, 298.15 K)

C10H14O2 (±0.9 kJ/mol):

isomer: ΔH relative to the lowest isomer listed (kJ/mol)
C=C[C@H](C=O)C[C@H](C=C)C(C)=O: 2.7
C=C[C@H](C=O)C[C@@H](C=C)C(C)=O: 0.0

C12H16F3O2P (±3 kJ/mol):

CP(C)COCOCc1ccc(C(F)(F)F)cc1: 76.9
CO[C@](O)(CP(C)C)c1ccc(C(F)(F)F)cc1: 1.6
CP(C)[C@H](O)[C@@H](O)Cc1ccc(C(F)(F)F)cc1: 0.0